**Calculated conformers of C=C[C@H](O/C=C/[C@H]1CO1)C(F)(F)F (isolated molecules, atoms numbered as in the SMILES, hydrogens last, from a machine-learned potential, ±0.004 eV)**

conformer: shape | relative energy (eV)
1: C1-C2-C3-O4 3°; C2-C3-O4-C5 86°; C3-O4-C5-C6 -9°; C5-C6-C7-C8 -73°; C2-C3-C10-F11 63° | 0.000
2: C1-C2-C3-O4 1°; C2-C3-O4-C5 84°; C3-O4-C5-C6 -177°; C5-C6-C7-C8 -74°; C2-C3-C10-F11 -176° | 0.026
3: C1-C2-C3-O4 -121°; C2-C3-O4-C5 74°; C3-O4-C5-C6 180°; C5-C6-C7-C8 -72°; C2-C3-C10-F11 180° | 0.029
4: C1-C2-C3-O4 -122°; C2-C3-O4-C5 77°; C3-O4-C5-C6 -171°; C5-C6-C7-C8 -72°; C2-C3-C10-F11 59° | 0.030
5: C1-C2-C3-O4 -129°; C2-C3-O4-C5 143°; C3-O4-C5-C6 10°; C5-C6-C7-C8 -73°; C2-C3-C10-F11 -66° | 0.057